Calculated deprotonation enthalpies (isolated molecules, 298.15 K, ±0.6 kcal/mol)

**CC(=O)Cc1cccc(NC(C)=O)c1**

| ion formed | atom | deprotonation enthalpy (kcal/mol) |
| --- | --- | --- |
| CC(=O)Cc1cccc([N-]C(C)=O)c1 | N | 343.4 |
| CC(=O)[CH-]c1cccc(NC(C)=O)c1 | C | 344.1 |
| [CH2-]C(=O)Cc1cccc(NC(C)=O)c1 | C | 359.0 |
| [CH2-]C(=O)Nc1cccc(CC(C)=O)c1 | C | 362.4 |

**CC(CS(N)(=O)=O)c1coc2c1CCC2**

| ion formed | atom | deprotonation enthalpy (kcal/mol) |
| --- | --- | --- |
| CC(CS([NH-])(=O)=O)c1coc2c1CCC2 | N | 344.4 |
| CC([CH-]S(N)(=O)=O)c1coc2c1CCC2 | C | 366.3 |

**FC(F)(F)c1nc(Cc2ccccc2)c[nH]1**

| ion formed | atom | deprotonation enthalpy (kcal/mol) |
| --- | --- | --- |
| FC(F)(F)c1nc(Cc2ccccc2)c[n-]1 | N | 332.2 |